Geometry and vibrations (calculated, isolated molecules, Å, at the energy minimum):

C[C@@H]1CCC[C@@H]1C[C@@H]1[C@H](F)CCCC[C@@H]1F, C14H24F2

40
C[C@@H]1CCC[C@@H]1C[C@@H]1[C@H](F)CCCC[C@@H]1F C14H24F2
H 2.6086 -4.0325 -0.8279
C -0.5458 2.6924 -1.3862
H -1.8813 -2.1005 0.5719
C 1.6486 -3.7696 -0.3878
C 0.0469 1.3482 -0.9743
H -0.2695 2.8692 -2.4262
H 0.0335 0.6732 -1.8310
H -0.3526 4.7958 -1.0778
H -0.5921 2.9038 2.7470
H -1.9763 -3.5461 -0.4311
H -1.6365 2.6205 -1.3616
C -0.3197 2.6982 1.7116
H 0.0175 -4.3001 -1.7754
H 0.7295 2.3996 1.6997
C 0.6068 -3.4343 -1.4727
H -1.4652 0.0803 -0.2433
H 1.3271 -4.6269 0.2023
C -0.5402 3.9596 0.8796
C -0.6197 0.6206 0.1955
C 0.8222 -1.4654 -0.1629
H -0.7609 -1.7535 -1.6415
H 1.1798 0.0950 1.2598
C 1.7413 -2.5058 0.4970
H 1.0395 3.8677 -0.5717
H -0.8234 -3.4673 0.8966
H 1.3898 -2.7171 1.5085
H 1.1089 -3.0514 -2.3630
C -1.2909 -2.8859 0.1004
C -0.2492 -2.3221 -0.8601
F 1.4049 1.5552 -0.6917
H -1.6095 4.1914 0.8890
H -2.1412 1.9940 0.8543
H 2.7602 -2.1316 0.5882
H 1.3975 -0.9719 -0.9519
H -0.2029 -0.9094 1.6342
C -1.2132 1.5649 1.2395
H -0.0402 4.7985 1.3658
C -0.0501 3.8828 -0.5622
F -1.6036 0.7953 2.3415
C 0.3216 -0.4146 0.8179

Vibrational wavenumbers, cm⁻¹: 37, 54, 70, 95, 114, 129, 155, 190, 222, 230, 246, 282, 299, 321, 329, 346, 366, 384, 446, 472, 515, 572, 582, 652, 655, 695, 755, 786, 793, 830, 843, 857, 884, 901, 907, 934, 945, 955, 993, 998, 1007, 1024, 1041, 1046, 1052, 1072, 1081, 1101, 1119, 1124, 1157, 1163, 1179, 1195, 1213, 1222, 1230, 1253, 1256, 1279, 1291, 1298, 1304, 1324, 1329, 1345, 1348, 1354, 1364, 1365, 1382, 1385, 1391, 1397, 1403, 1404, 1416, 1419, 1422, 1429, 1490, 1491, 1492, 1493, 1496, 1499, 1506, 1510, 1516, 1523, 3018, 3019, 3023, 3030, 3033, 3034, 3041, 3044, 3046, 3048, 3052, 3057, 3063, 3064, 3076, 3084, 3085, 3093, 3099, 3104, 3105, 3106, 3111, 3114
Zero-point energy: 954.5 kJ/mol
Entropy at 298.15 K (vibrations below 60 cm^-1 counted as 60): 522.6 J/(mol K)
Rotational constants (GHz): 0.980, 0.302, 0.271

C[C@@H]1CCC[C@@H]1C[C@H]1[C@H](F)CCCC[C@@H]1F, C14H24F2

40
C[C@@H]1CCC[C@@H]1C[C@H]1[C@H](F)CCCC[C@@H]1F C14H24F2
C 2.3211 -1.2122 2.0342
H -1.4364 1.1126 1.8223
H 2.6508 -0.1812 2.1783
H -4.1976 1.5140 -2.4317
C 1.6197 -0.6974 -0.8964
H 2.7901 -2.8690 0.7605
H -3.0978 1.0585 1.2485
C -1.6824 1.7511 -0.2487
F 0.0686 -0.7448 2.4771
C 0.6111 -0.4231 0.2143
H 4.0981 -2.4044 1.8089
C 3.9505 -1.1906 0.0478
H -4.5840 1.4135 -0.7289
F 1.1621 -0.0595 -2.0548
C -3.7626 1.3744 -1.4436
C -0.8338 -0.7133 -0.2244
C 0.9130 -1.2333 1.4726
C 3.0212 -0.1791 -0.6220
H -0.8335 -1.6164 -0.8442
C -1.5513 0.4014 -0.9761
H -3.1532 3.3341 -0.6395
C -2.7189 2.4597 -1.1247
H -1.4187 -0.9519 0.6659
H 2.9454 0.7289 -0.0213
H 1.6389 -1.7652 -1.1380
C -3.0047 0.0327 -1.3217
C 3.3087 -2.0005 1.1756
H -2.3497 2.6075 1.6183
H 0.6154 -2.2745 1.3083
C -2.1643 1.6211 1.1922
H 2.2532 -1.6636 3.0241
H 4.3370 -1.8798 -0.7048
H -3.0554 -0.5579 -2.2359
H -3.4338 -0.5794 -0.5259
H -2.2404 2.7960 -2.0462
H -0.7340 2.2933 -0.2598
H -1.0217 0.5983 -1.9083
H 0.7087 0.6322 0.4885
H 3.4482 0.1162 -1.5799
H 4.8124 -0.6486 0.4395

Vibrational wavenumbers, cm⁻¹: 24, 42, 67, 100, 107, 127, 163, 178, 216, 226, 234, 260, 282, 318, 342, 354, 364, 383, 430, 482, 498, 519, 550, 590, 634, 646, 761, 779, 794, 834, 846, 874, 901, 907, 933, 944, 954, 994, 1001, 1013, 1026, 1040, 1047, 1049, 1060, 1070, 1100, 1109, 1126, 1132, 1149, 1169, 1173, 1192, 1214, 1223, 1231, 1241, 1256, 1272, 1285, 1294, 1302, 1309, 1323, 1328, 1339, 1347, 1354, 1356, 1380, 1387, 1389, 1390, 1398, 1409, 1410, 1420, 1423, 1424, 1488, 1492, 1493, 1496, 1497, 1510, 1511, 1516, 1518, 1522, 3014, 3016, 3020, 3028, 3033, 3035, 3039, 3040, 3042, 3046, 3047, 3052, 3061, 3067, 3076, 3078, 3088, 3089, 3092, 3096, 3101, 3103, 3111, 3124
Zero-point energy: 953.2 kJ/mol
Entropy at 298.15 K (vibrations below 60 cm^-1 counted as 60): 526.4 J/(mol K)
Rotational constants (GHz): 0.968, 0.302, 0.260

C[C@@H]1CCC[C@H]1C[C@@H]1[C@H](F)CCCC[C@@H]1F, C14H24F2

40
C[C@@H]1CCC[C@H]1C[C@@H]1[C@H](F)CCCC[C@@H]1F C14H24F2
H -1.7765 -3.3610 -1.1906
F -0.7933 1.5574 -2.2533
H -1.4255 2.3042 0.8956
H 1.0626 3.3648 0.8812
H -1.1446 -2.5625 3.2761
C -1.3992 2.5427 -0.1716
H 2.6587 3.3352 -1.2669
C -0.2708 -1.5651 0.3683
H -1.3304 -1.3293 0.2071
H -0.4559 -0.5205 2.2935
H -0.5049 -4.6874 1.5965
H 2.5245 1.2565 -0.2335
C 0.8752 3.7683 -0.1189
H -1.0745 4.6050 0.2357
H 1.1263 -1.2046 1.9699
C -0.7120 -3.5987 -1.1368
C 0.0532 -1.3805 1.8588
C -0.8748 1.3072 -0.8804
H -0.6079 -4.6817 -1.2052
H -2.4340 2.6966 -0.4826
H -1.8630 -3.6155 1.2837
C 0.4649 0.7832 -0.3679
C -0.6245 3.8363 -0.3953
F 2.0771 0.8769 -2.1336
H 1.1596 3.1159 -2.1485
C 1.6352 2.9703 -1.1786
H 0.3742 -0.9641 -1.6064
C 1.7078 1.4763 -0.9269
H 0.4777 0.9842 0.7076
H 0.9501 -3.3080 0.1897
H 0.5023 -3.1216 3.0909
H -0.7662 4.1605 -1.4281
H -0.2250 -3.1626 -2.0085
C -0.3467 -2.7061 2.5497
H -1.6191 0.5164 -0.7700
C 0.5959 -0.7318 -0.5635
C -0.7780 -3.6484 1.4137
C -0.1218 -3.0756 0.1596
H 1.6391 -1.0199 -0.4006
H 1.2643 4.7868 -0.1101

Vibrational wavenumbers, cm⁻¹: 16, 42, 49, 74, 103, 130, 138, 152, 185, 201, 227, 255, 270, 306, 354, 368, 376, 411, 413, 474, 498, 513, 548, 624, 650, 726, 745, 769, 812, 832, 850, 872, 890, 905, 924, 925, 949, 978, 984, 996, 1009, 1037, 1042, 1058, 1067, 1089, 1094, 1116, 1127, 1136, 1153, 1169, 1182, 1210, 1216, 1220, 1232, 1252, 1277, 1281, 1283, 1290, 1303, 1323, 1326, 1334, 1344, 1355, 1359, 1371, 1374, 1383, 1388, 1397, 1404, 1411, 1416, 1418, 1422, 1439, 1483, 1487, 1492, 1494, 1498, 1502, 1502, 1509, 1510, 1521, 2985, 2998, 3018, 3022, 3025, 3026, 3027, 3029, 3031, 3037, 3041, 3054, 3058, 3062, 3075, 3078, 3079, 3085, 3086, 3090, 3099, 3106, 3111, 3111
Zero-point energy: 952.1 kJ/mol
Entropy at 298.15 K (vibrations below 60 cm^-1 counted as 60): 534.7 J/(mol K)
Rotational constants (GHz): 0.908, 0.281, 0.266

C[C@@H]1CCC[C@@H]1CCCc1cccc(C(F)F)c1, C16H22F2

40
C[C@@H]1CCC[C@@H]1CCCc1cccc(C(F)F)c1 C16H22F2
H -2.4256 3.3300 -0.4224
C 2.3132 0.6869 -1.2223
C 1.7682 -4.0599 0.3067
H -0.4388 3.1047 0.8449
H -0.4654 -0.6664 0.9976
C 0.0150 1.5672 -0.5675
C -2.3163 2.3773 0.0942
H -3.7003 3.2283 1.5787
H -2.6124 1.3514 3.2922
H -0.0227 2.2285 -1.4394
C 1.4671 1.3788 -0.1500
H -1.8250 2.8924 2.9764
H 1.5123 0.7878 0.7683
H -0.4023 0.6112 -0.8946
H 3.3562 0.6657 -0.9010
H 1.0127 -0.2880 -3.4155
H -3.9221 1.5179 1.2924
H -0.0946 1.3495 2.4174
C -0.9974 1.2874 1.8066
H 2.5773 -1.4824 0.3801
H -2.1818 -0.2909 0.8901
C -0.8614 2.1424 0.5335
C 0.7125 -2.3449 -2.8822
C 1.5889 -3.0084 -0.7481
H -2.6140 1.5997 -0.6117
C 2.0475 -1.7148 -0.5341
C -2.1740 1.9699 2.5089
C 1.8472 -0.7184 -1.4913
H -1.4725 -0.7206 2.4440
C 1.1753 -1.0505 -2.6649
H 0.5667 -4.3377 -2.0906
C -3.1684 2.2994 1.3809
H 0.1968 -2.5862 -3.8007
H 1.9065 2.3514 0.0847
C -1.2937 -0.1800 1.5143
C 0.9138 -3.3283 -1.9241
F 2.8177 -3.7623 1.1161
H 0.8920 -4.1851 0.9435
H 2.2741 1.2645 -2.1480
F 2.0277 -5.2676 -0.2628

Vibrational wavenumbers, cm⁻¹: 14, 18, 20, 39, 76, 95, 126, 148, 161, 182, 199, 231, 231, 299, 324, 352, 361, 376, 386, 438, 471, 513, 526, 556, 581, 635, 649, 681, 711, 750, 779, 791, 814, 819, 855, 877, 904, 916, 927, 937, 954, 979, 998, 1001, 1007, 1017, 1019, 1044, 1066, 1078, 1096, 1106, 1114, 1117, 1132, 1156, 1172, 1188, 1199, 1215, 1224, 1244, 1255, 1280, 1287, 1301, 1310, 1318, 1325, 1330, 1347, 1350, 1358, 1372, 1384, 1386, 1393, 1408, 1414, 1418, 1479, 1488, 1492, 1495, 1497, 1499, 1510, 1517, 1522, 1527, 1641, 1661, 2999, 3014, 3028, 3029, 3036, 3038, 3043, 3052, 3057, 3063, 3074, 3081, 3084, 3086, 3092, 3102, 3104, 3112, 3176, 3187, 3194, 3209
Zero-point energy: 917.0 kJ/mol
Entropy at 298.15 K (vibrations below 60 cm^-1 counted as 60): 562.1 J/(mol K)
Rotational constants (GHz): 0.658, 0.202, 0.183

C[C@@H]1CCC[C@H]1N(C)c1ccc(Cc2cccnn2)c2c[nH]nc12, C19H23N5

47
C[C@@H]1CCC[C@H]1N(C)c1ccc(Cc2cccnn2)c2c[nH]nc12 C19H23N5
C -1.7440 1.3515 4.3218
H -1.5295 2.9047 2.8705
H -1.0103 0.0042 2.1726
C 1.1843 -1.1346 -0.7437
H 3.5804 -0.1496 -2.9904
H -0.0929 -3.5348 0.8618
H -2.6650 2.8890 0.7687
C 0.5285 1.5389 -0.9405
H 1.2629 -4.6846 -5.6356
H -3.5577 0.1253 4.4204
N 2.3776 -4.1849 -4.0090
H 1.8176 -3.3011 -0.7752
C -3.1604 0.9685 3.8589
H 0.3312 2.5937 -1.0549
C 1.5939 0.9842 -1.7059
C 1.5976 -3.8549 -5.0289
H -3.6822 1.3160 1.7639
N 0.1868 -2.6693 0.4374
C 2.5210 -1.9512 -3.4264
C -1.0833 1.9243 3.0719
H 0.8788 1.0851 3.3556
H 1.4335 -0.5172 -4.6139
H 3.7819 -1.4504 -1.8122
N 2.8436 -3.2237 -3.2038
C 0.4264 2.0546 3.1383
C 0.1079 -0.6010 0.0227
H 0.5728 -2.3253 -6.1557
H -1.1916 0.4606 4.6331
C 3.0582 -0.9397 -2.4484
H -3.8392 1.8061 4.0189
C 1.6901 -1.5595 -4.4835
H 2.1428 1.6474 -2.3637
C -0.2379 0.7934 -0.0641
C -1.5600 0.9269 2.0083
H -1.8786 2.7313 -0.8026
C -3.0334 0.6641 2.3488
H -1.7453 2.0463 5.1612
H 0.7340 2.7534 3.9165
N -1.3259 1.3153 0.6190
C 1.9551 -0.3318 -1.6290
H 0.8355 2.4024 2.1885
C 1.2166 -2.5424 -5.3161
H -3.3002 -0.3605 2.0963
N -0.5022 -1.5610 0.7425
C 1.1960 -2.4911 -0.4344
C -1.7248 2.6601 0.2729
H -0.9908 3.4213 0.5676

Vibrational wavenumbers, cm⁻¹: 23, 23, 30, 36, 44, 56, 104, 130, 153, 171, 180, 194, 212, 221, 230, 288, 291, 305, 315, 344, 351, 373, 395, 412, 448, 474, 527, 537, 556, 566, 595, 603, 612, 627, 637, 658, 682, 706, 755, 769, 777, 786, 814, 817, 823, 830, 855, 887, 916, 916, 937, 941, 951, 959, 970, 988, 1011, 1024, 1029, 1039, 1048, 1066, 1080, 1087, 1096, 1106, 1130, 1145, 1146, 1163, 1176, 1179, 1194, 1212, 1221, 1230, 1249, 1254, 1267, 1278, 1295, 1299, 1322, 1324, 1334, 1339, 1347, 1348, 1368, 1389, 1395, 1416, 1424, 1432, 1450, 1458, 1461, 1471, 1478, 1494, 1496, 1500, 1504, 1504, 1510, 1518, 1532, 1576, 1600, 1620, 1631, 1654, 2973, 3010, 3023, 3030, 3045, 3051, 3064, 3081, 3089, 3095, 3098, 3098, 3104, 3113, 3127, 3133, 3162, 3187, 3194, 3212, 3214, 3261, 3671
Zero-point energy: 1045.2 kJ/mol
Entropy at 298.15 K (vibrations below 60 cm^-1 counted as 60): 624.6 J/(mol K)
Rotational constants (GHz): 0.616, 0.117, 0.111

C[C@@H]1CCC[C@@H]1NC(=O)O/N=C/c1cc(/C=N\O)sn1, C12H16N4O3S

36
C[C@@H]1CCC[C@@H]1NC(=O)O/N=C/c1cc(/C=N\O)sn1 C12H16N4O3S
C -2.1133 3.6627 0.7128
N 0.4107 1.0111 1.3352
H -3.4429 0.6232 2.3321
C 1.4806 -2.4256 -1.9616
H -1.0687 2.1351 -0.4427
H 0.2953 -2.3404 -4.4283
N 1.6365 -1.1268 0.6628
C 2.2949 -2.8053 -0.8690
C -0.4048 2.1738 1.6087
C 1.0168 -3.1379 -4.3147
C -1.7161 1.9146 2.3663
H 2.1274 -5.3413 -5.9661
H -1.9678 4.7373 0.6251
H 0.7904 -1.5971 -1.9549
H 0.1968 2.8514 2.2162
N 3.0792 -3.8550 -1.0735
S 2.8706 -4.4254 -2.5891
H -0.0517 3.5159 -0.0728
O 2.1039 -4.8695 -5.1301
C 2.3571 -2.1564 0.4349
H -2.9389 3.4006 0.0533
O 1.2965 0.8845 3.4282
H -1.9991 3.9922 2.8569
C 1.1617 0.4685 2.3080
N 1.1631 -3.8687 -5.3572
H -3.4911 3.2000 2.3731
H -1.5060 1.7147 3.4169
H -1.9535 -0.1771 1.8368
H -2.7719 0.9331 0.7356
H 3.0255 -2.5652 1.1851
C 1.6923 -3.2587 -3.0359
C -2.4223 3.2572 2.1710
H 0.3412 0.5182 0.4632
O 1.8613 -0.6803 1.9695
C -2.5126 0.7566 1.7813
C -0.8410 2.8799 0.3228

Vibrational wavenumbers, cm⁻¹: 15, 19, 30, 46, 50, 80, 88, 112, 135, 144, 170, 180, 214, 231, 237, 252, 276, 322, 348, 353, 372, 396, 407, 482, 492, 509, 559, 594, 603, 623, 656, 683, 694, 711, 767, 773, 789, 819, 827, 849, 857, 860, 904, 905, 941, 950, 968, 975, 987, 1008, 1015, 1039, 1048, 1052, 1104, 1152, 1165, 1192, 1211, 1225, 1236, 1253, 1258, 1303, 1307, 1316, 1324, 1333, 1346, 1353, 1366, 1389, 1400, 1424, 1426, 1454, 1492, 1495, 1510, 1512, 1522, 1537, 1551, 1667, 1679, 1826, 3031, 3040, 3050, 3065, 3069, 3079, 3095, 3104, 3106, 3115, 3121, 3163, 3196, 3234, 3648, 3838
Zero-point energy: 745.9 kJ/mol
Entropy at 298.15 K (vibrations below 60 cm^-1 counted as 60): 610.5 J/(mol K)
Rotational constants (GHz): 0.592, 0.112, 0.098